# Computed isomers (gas phase, 298.15 K)

## C10H17NO2 (±1 kJ/mol)

| isomer | relative enthalpy (kJ/mol) |
| --- | --- |
| C1CC[C@H]2CO[C@@H]3CNC[C@@]23OC1 | 122 |
| C1CC[C@H]2CO[C@H]3CNC[C@]23OC1 | 72 |
| C1CC[C@H]2CO[C@H]3CNC[C@@]23OC1 | 13 |
| C1CC[C@H]2CO[C@@H]3CNC[C@]23OC1 | 0 |

## C15H18 (±1 kJ/mol)

| isomer | relative enthalpy (kJ/mol) |
| --- | --- |
| C=C[C@H]1CCC=C[C@H]1c1ccc(C)cc1 | 3 |
| C=C[C@H]1CCC=C[C@@H]1c1ccc(C)cc1 | 0 |

## C12H14N2O4 (±1.2 kJ/mol)

| isomer | relative enthalpy (kJ/mol) |
| --- | --- |
| COC(=O)CN(C)/C=C\c1ccc([N+](=O)[O-])cc1 | 15 |
| COC(=O)CN(C)/C=C/c1ccc([N+](=O)[O-])cc1 | 0 |

## C13H22O4 (±1.1 kJ/mol)

| isomer | relative enthalpy (kJ/mol) |
| --- | --- |
| COC(=O)[C@H]1C[C@@H](OC)C[C@]2(O)CCCC[C@H]12 | 33 |
| COC(=O)[C@H]1C[C@@H](OC)C[C@]2(O)CCCC[C@@H]12 | 26 |
| COC(=O)[C@H]1C[C@H](OC)C[C@]2(O)CCCC[C@@H]12 | 21 |
| COC(=O)[C@H]1C[C@H](OC)C[C@@]2(O)CCCC[C@@H]12 | 0 |

## C13H12N6O2 (±4 kJ/mol)

| isomer | relative enthalpy (kJ/mol) |
| --- | --- |
| CN(C)c1onc(C#Cc2cnon2)c1Cc1cnc[nH]1 | 447 |
| Cc1nncc(C(=O)Cc2nccnn2)c1/C=C/C=N/O | 317 |
| CC(=O)Nc1nnoc1NCc1ncnc2ccccc12 | 0 |

## C9H18 (±1.7 kJ/mol)

| isomer | relative enthalpy (kJ/mol) |
| --- | --- |
| C=C[C@H](C)CCC(C)C | 84 |
| CC[C@@H]1CC[C@@H](C)CC1 | 0 |

## C6H8N2O5 (±1 kJ/mol)

| isomer | relative enthalpy (kJ/mol) |
| --- | --- |
| CC(=O)N[C@H]1C[C@H]([N+](=O)[O-])C(=O)O1 | 1 |
| CC(=O)N[C@H]1C[C@@H]([N+](=O)[O-])C(=O)O1 | 0 |

## C16H25Cl2N3O3 (±1.4 kJ/mol)

| isomer | relative enthalpy (kJ/mol) |
| --- | --- |
| N#C[C@]1(CC(=O)[C@@H]2CCC[C@H](NO)[C@H](Cl)C2)CN[C@@H](CO)C[C@H]1Cl | 17 |
| N#C[C@]1(CC(=O)[C@H]2CCC[C@@H](NO)[C@H](Cl)C2)CN[C@H](CO)C[C@@H]1Cl | 14 |
| N#C[C@]1(CC(=O)[C@@H]2CCC[C@H](NO)[C@@H](Cl)C2)CN[C@H](CO)C[C@@H]1Cl | 9 |
| N#C[C@]1(CC(=O)[C@H]2CCC[C@H](NO)[C@@H](Cl)C2)CN[C@H](CO)C[C@@H]1Cl | 0 |